# Conformers of C1CC[C@H]2CCC[C@H]3CCC[C@]23COC1, calculated (isolated molecules, atoms numbered as in the SMILES, hydrogens last, ±0.004 eV)

conformer,shape,ΔE (eV)
1,C3 on C4 equatorial; C9 on C8 equatorial; C11 on C12 equatorial; C13 on C12 axial,0.000
2,C3 on C4 equatorial; C9 on C8 equatorial; C11 on C12 equatorial; C13 on C12 axial,0.102
3,C3 on C4 equatorial; C9 on C8 equatorial; C11 on C12 equatorial; C13 on C12 axial,0.328